Electron affinities of radicals, calculated (gas phase, 298.15 K, machine-learned potential, ±0.019 eV):

radical: anion; electron affinity (eV)
CSC[C](C)C=O: CSC[C-](C)C=O; 1.916
CC#CC(C)[O]: CC#CC(C)[O-]; 2.094